Conformers, computed (isolated molecules, atoms numbered as in the SMILES, hydrogens last, ±0.004 eV):

C#C[C@@H]1C[C@H](C(C)(C)COCC)[C@@H]1N:

conformer  shape                                                                                                                                ΔE (eV)
1          C4-C5-C6-C7 -48°; C5-C6-C9-O10 67°; C6-C9-O10-C11 -179°; C9-O10-C11-C12 -180°; C5-C13-N14-H34 83°; hydrogen bond N14-H···O10 2.23 Å  0.000
2          C4-C5-C6-C7 -167°; C5-C6-C9-O10 -63°; C6-C9-O10-C11 -180°; C9-O10-C11-C12 179°; C5-C13-N14-H34 -171°                                 0.048
3          C4-C5-C6-C7 74°; C5-C6-C9-O10 70°; C6-C9-O10-C11 -177°; C9-O10-C11-C12 81°; C5-C13-N14-H34 81°; hydrogen bond N14-H···O10 2.20 Å     0.060
4          C4-C5-C6-C7 72°; C5-C6-C9-O10 66°; C6-C9-O10-C11 -177°; C9-O10-C11-C12 -77°; C5-C13-N14-H34 82°; hydrogen bond N14-H···O10 2.22 Å    0.063
5          C4-C5-C6-C7 -41°; C5-C6-C9-O10 -53°; C6-C9-O10-C11 -180°; C9-O10-C11-C12 179°; C5-C13-N14-H34 92°                                    0.066

C#C[C@@H]1C[C@@H]([C@](C)(Cl)CNC)CCC[C@@H]1NN/C=N\O:

conformer  shape                                                                                                    ΔE (eV)
1          C4-C5-C6-C7 -51°; C5-C6-C9-N10 -179°; C6-C9-N10-C11 -178°; C14-C15-N16-N17 60°; C15-N16-N17-C18 92°      0.000
2          C4-C5-C6-C7 -171°; C5-C6-C9-N10 -174°; C6-C9-N10-C11 -180°; C14-C15-N16-N17 176°; C15-N16-N17-C18 -135°  0.022
3          C4-C5-C6-C7 -45°; C5-C6-C9-N10 -63°; C6-C9-N10-C11 174°; C14-C15-N16-N17 -64°; C15-N16-N17-C18 -137°     0.142
4          C4-C5-C6-C7 174°; C5-C6-C9-N10 -62°; C6-C9-N10-C11 -110°; C14-C15-N16-N17 74°; C15-N16-N17-C18 92°       0.179
5          C4-C5-C6-C7 -47°; C5-C6-C9-N10 -66°; C6-C9-N10-C11 -103°; C14-C15-N16-N17 62°; C15-N16-N17-C18 140°      0.204

C#C[C@@H]1C[C@@H]([C@@](C)(/N=C/c2cccs2)C(=O)OCP(C)C)[C@@]1(F)Cl:

conformer  shape                                                                                             ΔE (eV)
1          C4-C5-C6-C7 -76°; C5-C6-N8-C9 -179°; N8-C9-C10-C11 2°; C5-C6-C15-O16 -153°; C6-C15-O17-C18 178°   0.000
2          C4-C5-C6-C7 -75°; C5-C6-N8-C9 -177°; N8-C9-C10-C11 178°; C5-C6-C15-O16 42°; C6-C15-O17-C18 176°   0.008
3          C4-C5-C6-C7 -62°; C5-C6-N8-C9 142°; N8-C9-C10-C11 180°; C5-C6-C15-O16 135°; C6-C15-O17-C18 -172°  0.019
4          C4-C5-C6-C7 -75°; C5-C6-N8-C9 -168°; N8-C9-C10-C11 8°; C5-C6-C15-O16 42°; C6-C15-O17-C18 176°     0.029
5          C4-C5-C6-C7 -72°; C5-C6-N8-C9 114°; N8-C9-C10-C11 179°; C5-C6-C15-O16 -12°; C6-C15-O17-C18 176°   0.097